# Computed geometry and vibrations (gas phase, Å, at the energy minimum)

## C[C@@]1(C#N)[C@@H]([N+](=O)[O-])CO[C@@H](C/C=N\O)C[C@@]1(N)/C=N/O, C11H17N5O5

38
C11H17N5O5
C 0.7623 -1.5808 1.8606
C -0.4289 -0.7058 1.4534
C -1.6205 -1.1640 2.1951
N -2.5800 -1.5247 2.7312
C -0.2474 0.8006 1.7686
N -0.5656 1.1102 3.2072
O -1.3971 1.9763 3.4164
O 0.0512 0.4978 4.0671
C 1.1597 1.3590 1.5341
O 1.7484 0.9216 0.3384
C 0.8996 0.9543 -0.8072
C 1.7767 1.3859 -1.9795
C 0.9966 1.5398 -3.2479
N 0.2053 2.5028 -3.5276
O 0.1542 3.4340 -2.4789
C 0.3303 -0.4384 -1.0241
C -0.7904 -0.8717 -0.0762
N -1.9607 -0.0318 -0.3501
C -1.1394 -2.3241 -0.3204
N -0.5121 -3.0133 -1.1858
O -1.0606 -4.2960 -1.2841
H 1.6487 -1.2793 1.3103
H 0.5482 -2.6250 1.6421
H 0.9476 -1.4783 2.9259
H -0.9938 1.3519 1.2076
H 1.0900 2.4517 1.5610
H 1.8162 1.0301 2.3372
H 0.1082 1.6948 -0.6773
H 2.2357 2.3384 -1.7191
H 2.5672 0.6484 -2.1177
H 1.0621 0.7987 -4.0337
H -0.4397 4.1017 -2.8291
H 1.1543 -1.1489 -0.9738
H -0.0789 -0.5146 -2.0342
H -2.7722 -0.3551 0.1657
H -2.1911 -0.0821 -1.3345
H -1.9773 -2.7521 0.2282
H -0.5068 -4.7119 -1.9486

Harmonic vibrations (cm^-1): 28, 30, 43, 56, 82, 93, 102, 115, 130, 153, 169, 188, 203, 220, 241, 244, 258, 292, 301, 314, 320, 337, 352, 359, 389, 403, 417, 426, 437, 477, 502, 519, 552, 577, 592, 639, 670, 701, 717, 749, 769, 842, 860, 876, 891, 913, 925, 930, 960, 970, 976, 1000, 1006, 1017, 1053, 1086, 1103, 1124, 1138, 1158, 1172, 1177, 1192, 1224, 1238, 1282, 1301, 1302, 1318, 1331, 1339, 1346, 1361, 1382, 1386, 1388, 1416, 1416, 1424, 1432, 1438, 1474, 1487, 1501, 1515, 1529, 1616, 1661, 1693, 1702, 2281, 3013, 3051, 3062, 3067, 3072, 3110, 3113, 3115, 3122, 3150, 3154, 3168, 3184, 3484, 3574, 3838, 3842
Zero-point energy: 189.3 kcal/mol
Entropy at 298.15 K (vibrations below 60 cm^-1 counted as 60): 627.9 J/(mol K)
Rotational constants (GHz): 0.358, 0.269, 0.187

## C[C@@]1(C#N)C[C@@H](CCO)C[C@@H]1OC(F)(F)F, C10H14F3NO2

30
C10H14F3NO2
C -2.3387 -0.0640 -1.4563
C -1.3840 0.0983 -0.2815
C -2.1448 0.3118 0.9605
N -2.7346 0.4435 1.9467
C -0.4117 -1.0717 -0.0734
C 0.6704 -0.5179 0.8714
C 2.0393 -1.1704 0.7261
C 2.1059 -2.6117 1.1803
O 1.3077 -3.4054 0.3089
C 0.7072 1.0039 0.5749
C -0.3838 1.2430 -0.4666
O -1.0532 2.5042 -0.3272
C -0.5517 3.5035 -1.0597
F -0.6860 3.2906 -2.3765
F -1.1947 4.6129 -0.7541
F 0.7561 3.6951 -0.8421
H -3.0082 -0.9062 -1.2941
H -1.7647 -0.2449 -2.3646
H -2.9382 0.8343 -1.5921
H -0.9012 -1.9632 0.3068
H 0.0256 -1.3255 -1.0419
H 0.3311 -0.6610 1.8998
H 2.3690 -1.1096 -0.3149
H 2.7601 -0.6057 1.3225
H 3.1442 -2.9523 1.1588
H 1.7428 -2.6910 2.2099
H 1.3730 -4.3194 0.5885
H 1.6795 1.3275 0.2078
H 0.4757 1.5882 1.4642
H 0.0081 1.1630 -1.4821

Harmonic vibrations (cm^-1): 23, 25, 55, 60, 82, 118, 123, 164, 197, 206, 210, 241, 247, 281, 312, 344, 376, 403, 437, 461, 489, 509, 559, 612, 631, 634, 659, 698, 750, 821, 855, 879, 908, 936, 956, 962, 992, 1033, 1061, 1078, 1112, 1120, 1134, 1147, 1184, 1185, 1198, 1215, 1244, 1259, 1278, 1290, 1303, 1320, 1326, 1330, 1341, 1363, 1378, 1410, 1417, 1428, 1460, 1478, 1489, 1498, 1502, 1509, 1528, 2287, 3005, 3023, 3041, 3046, 3050, 3053, 3069, 3071, 3076, 3123, 3128, 3137, 3144, 3856
Zero-point energy: 150.0 kcal/mol
Entropy at 298.15 K (vibrations below 60 cm^-1 counted as 60): 540.3 J/(mol K)
Rotational constants (GHz): 0.866, 0.295, 0.262

## C[C@@]1(C#N)C[C@@H](CCO)C[C@H]1OC(F)(F)F, C10H14F3NO2

30
C10H14F3NO2
C 1.5150 1.8596 -1.4103
C 0.2306 1.3195 -0.7925
C -0.9096 2.1375 -1.2357
N -1.8090 2.7816 -1.5738
C -0.0536 -0.1616 -1.0965
C -1.0885 -0.6087 -0.0455
C -0.8567 -2.0349 0.4397
C -0.9347 -3.0627 -0.6681
O -2.2238 -2.9665 -1.2612
C -0.9819 0.4320 1.0990
C 0.2025 1.3194 0.7472
O 1.4289 0.6752 1.1684
C 2.0376 1.2334 2.2181
F 2.4457 2.4843 1.9689
F 1.2483 1.3005 3.2968
F 3.0975 0.5061 2.5210
H 2.3565 1.2527 -1.0865
H 1.4502 1.8232 -2.4960
H 1.6890 2.8919 -1.1112
H 0.8853 -0.7030 -0.9620
H -0.3906 -0.3115 -2.1202
H -2.0833 -0.5572 -0.4845
H -1.6012 -2.2833 1.1988
H 0.1277 -2.1027 0.9118
H -0.7728 -4.0615 -0.2554
H -0.1561 -2.8762 -1.4145
H -2.2947 -3.6296 -1.9486
H -1.8797 1.0466 1.1494
H -0.8366 -0.0262 2.0755
H 0.1582 2.3219 1.1679

Harmonic vibrations (cm^-1): 20, 26, 53, 58, 83, 126, 134, 159, 192, 207, 215, 244, 269, 303, 336, 346, 376, 406, 452, 472, 488, 520, 552, 614, 629, 633, 669, 705, 794, 802, 850, 876, 920, 932, 944, 960, 1003, 1011, 1041, 1071, 1088, 1110, 1127, 1152, 1173, 1181, 1189, 1224, 1254, 1260, 1263, 1272, 1299, 1305, 1321, 1333, 1342, 1356, 1382, 1405, 1412, 1424, 1456, 1481, 1488, 1496, 1504, 1506, 1531, 2285, 3006, 3028, 3048, 3050, 3054, 3072, 3078, 3095, 3112, 3120, 3126, 3132, 3149, 3862
Zero-point energy: 150.2 kcal/mol
Entropy at 298.15 K (vibrations below 60 cm^-1 counted as 60): 537.0 J/(mol K)
Rotational constants (GHz): 0.697, 0.352, 0.277

## C[C@@]1(C#N)C[C@H](CCO)C[C@H]1OC(F)(F)F, C10H14F3NO2

30
C10H14F3NO2
C -1.3463 2.5376 0.8830
C -1.0534 1.1453 0.3362
C -2.3206 0.4570 0.0471
N -3.3112 -0.0924 -0.1886
C -0.1640 1.1288 -0.9242
C 0.4929 -0.2708 -0.9744
C -0.0176 -1.1136 -2.1389
C 0.6081 -2.4898 -2.1954
O 2.0163 -2.3244 -2.3118
C 0.1895 -0.9129 0.3992
C -0.2593 0.2322 1.2879
O 0.8915 1.0000 1.7061
C 1.2599 0.8369 2.9794
F 1.5049 -0.4424 3.2871
F 0.3263 1.2607 3.8411
F 2.3608 1.5349 3.1877
H -0.4108 3.0457 1.1005
H -1.9390 2.4823 1.7949
H -1.9005 3.1178 0.1477
H 0.5901 1.9054 -0.8027
H -0.7404 1.3557 -1.8201
H 1.5687 -0.1571 -1.0869
H 0.1945 -0.5973 -3.0773
H -1.1028 -1.2261 -2.0635
H 0.2116 -3.0387 -3.0532
H 0.3641 -3.0562 -1.2914
H 2.4210 -3.1903 -2.3740
H -0.6382 -1.6202 0.3148
H 1.0382 -1.4400 0.8276
H -0.8344 -0.0680 2.1620

Harmonic vibrations (cm^-1): 22, 33, 56, 59, 81, 127, 144, 162, 187, 208, 216, 243, 265, 268, 322, 360, 376, 422, 459, 471, 483, 532, 558, 626, 633, 635, 668, 707, 780, 808, 857, 875, 917, 935, 940, 961, 977, 1026, 1044, 1070, 1093, 1103, 1136, 1149, 1163, 1188, 1196, 1216, 1250, 1260, 1263, 1279, 1304, 1312, 1323, 1332, 1340, 1348, 1381, 1407, 1412, 1423, 1457, 1482, 1491, 1496, 1505, 1506, 1531, 2283, 3010, 3029, 3051, 3052, 3054, 3066, 3080, 3101, 3108, 3119, 3131, 3132, 3151, 3860
Zero-point energy: 150.2 kcal/mol
Entropy at 298.15 K (vibrations below 60 cm^-1 counted as 60): 537.0 J/(mol K)
Rotational constants (GHz): 0.682, 0.361, 0.275

## C[C@@]1(C#N)CC[C@@H](C#Cc2cccc(CN)c2)[C@@H]1CO, C17H20N2O

40
C17H20N2O
C -4.3910 2.4718 0.4672
C -2.8995 2.6034 0.7624
C -2.5151 4.0242 0.7661
N -2.1882 5.1344 0.7657
C -2.5035 1.9775 2.1112
C -0.9811 1.8171 2.0547
C -0.6262 1.7632 0.5408
C 0.1547 0.5961 0.1479
C 0.7715 -0.3867 -0.1948
C 1.5005 -1.5481 -0.6046
C 1.0160 -2.3593 -1.6340
C 1.7272 -3.4898 -2.0166
C 2.9204 -3.8197 -1.3857
C 3.4187 -3.0164 -0.3590
C 4.7287 -3.3485 0.3098
N 4.8562 -4.7877 0.5276
C 2.7020 -1.8897 0.0271
C -1.9763 1.8325 -0.2062
C -1.8065 2.3945 -1.5976
O -3.0436 2.2850 -2.2895
H -4.6511 1.4148 0.4249
H -4.9739 2.9434 1.2573
H -4.6445 2.9253 -0.4859
H -2.8443 2.5705 2.9578
H -2.9907 1.0025 2.1645
H -0.4848 2.6687 2.5161
H -0.6483 0.9194 2.5692
H -0.0543 2.6600 0.2854
H 0.0861 -2.1007 -2.1200
H 1.3466 -4.1176 -2.8099
H 3.4708 -4.7041 -1.6727
H 4.8134 -2.7513 1.2238
H 5.5488 -3.0447 -0.3443
H 4.1588 -5.1011 1.1901
H 5.7606 -5.0039 0.9234
H 3.0701 -1.2624 0.8285
H -2.3906 0.8239 -0.2865
H -1.4859 3.4394 -1.5350
H -1.0246 1.8239 -2.1074
H -2.9272 2.6403 -3.1718

Harmonic vibrations (cm^-1): 5, 17, 26, 36, 62, 78, 92, 114, 154, 158, 167, 185, 210, 242, 250, 257, 272, 283, 303, 315, 354, 374, 393, 434, 454, 472, 509, 527, 541, 564, 596, 618, 627, 653, 692, 707, 724, 792, 808, 846, 858, 898, 913, 927, 937, 949, 999, 1002, 1009, 1016, 1028, 1041, 1070, 1075, 1079, 1084, 1111, 1118, 1132, 1167, 1178, 1184, 1194, 1208, 1227, 1244, 1256, 1284, 1287, 1298, 1306, 1329, 1332, 1336, 1342, 1343, 1379, 1382, 1418, 1420, 1468, 1469, 1491, 1499, 1506, 1511, 1513, 1524, 1528, 1626, 1651, 1659, 2278, 2293, 2996, 3006, 3026, 3043, 3047, 3053, 3055, 3058, 3077, 3113, 3122, 3132, 3159, 3180, 3186, 3201, 3210, 3504, 3594, 3857
Zero-point energy: 211.4 kcal/mol
Entropy at 298.15 K (vibrations below 60 cm^-1 counted as 60): 614.4 J/(mol K)
Rotational constants (GHz): 0.836, 0.119, 0.111